# Calculated vibrations of CC(=O)CCSC(=O)CNC(C)=O, C8H13NO3S (gas phase, harmonic)

Harmonic vibrations (cm^-1): 25, 42, 68, 72, 82, 92, 101, 129, 166, 182, 224, 265, 288, 325, 377, 413, 421, 463, 478, 492, 571, 592, 604, 626, 693, 702, 754, 846, 857, 930, 981, 992, 1026, 1031, 1060, 1076, 1114, 1142, 1184, 1207, 1239, 1266, 1308, 1318, 1357, 1383, 1405, 1408, 1445, 1458, 1464, 1477, 1479, 1487, 1495, 1543, 1744, 1748, 1772, 3027, 3034, 3051, 3077, 3089, 3101, 3109, 3129, 3136, 3154, 3160, 3163, 3664
Zero-point energy: 5.665 eV
Entropy at 298.15 K (vibrations below 60 cm^-1 counted as 60): 522.0 J/(mol K)
Rotational constants (GHz): 0.855, 0.620, 0.461